# Conformers (computed, isolated molecules, atoms numbered as in the SMILES, hydrogens last, machine-learned potential, ±0.004 eV)

## CC(=O)[C@H]1CC[C@H](NN)C1

conformer	shape	energy above the lowest (eV)
1	C1-C2-C4-C5 75°; C6-C7-N8-N9 172°; C7-N8-N9-H21 86°	0.000
2	C1-C2-C4-C5 76°; C6-C7-N8-N9 74°; C7-N8-N9-H21 -85°	0.004
3	C1-C2-C4-C5 73°; C6-C7-N8-N9 72°; C7-N8-N9-H21 -156°	0.029
4	C1-C2-C4-C5 74°; C6-C7-N8-N9 -178°; C7-N8-N9-H21 -87°	0.034
5	C1-C2-C4-C5 160°; C6-C7-N8-N9 175°; C7-N8-N9-H21 158°	0.035

## CC(=O)[C@H]1CC[C@@H](NN)C1

conformer	shape	energy above the lowest (eV)
1	C1-C2-C4-C5 154°; C6-C7-N8-N9 -61°; C7-N8-N9-H21 -151°; hydrogen bond N8-H···O3 2.26 Å	0.000
2	C1-C2-C4-C5 173°; C6-C7-N8-N9 -72°; C7-N8-N9-H21 -31°	0.040
3	C1-C2-C4-C5 172°; C6-C7-N8-N9 -171°; C7-N8-N9-H21 31°	0.040
4	C1-C2-C4-C5 174°; C6-C7-N8-N9 -174°; C7-N8-N9-H21 -156°	0.055
5	C1-C2-C4-C5 73°; C6-C7-N8-N9 -172°; C7-N8-N9-H21 -85°	0.062

## O=C1OC[C@H]([SiH3])[C@H]1Oc1ccccc1

conformer	shape	energy above the lowest (eV)
1	C5-C7-O8-C9 -152°; C7-O8-C9-C10 154°	0.000
2	C5-C7-O8-C9 -162°; C7-O8-C9-C10 -18°	0.026
3	C5-C7-O8-C9 -78°; C7-O8-C9-C10 179°	0.047